Heats of reaction, computed (gas phase, 298.15 K, from a machine-learned potential, ±0.02 eV)

reaction: type; heat of reaction (eV)
CC(C=O)CCCl + O = CC(C=O)CCO + Cl: exchange of chlorine for hydroxyl; 0.273